Calculated enthalpies of isomers (gas phase, 298.15 K)

**C14H16N6 (±0.9 kcal/mol)**

isomer,enthalpy above the lowest of these (kcal/mol)
CC[C@@H](c1cnccn1)N(C)c1ccc2nn[nH]c2c1,14.4
c1ccc(CCCn2ccnc2Cc2nnn[nH]2)cc1,0.0

**C15H27N3O5S (±1 kcal/mol)**

isomer,enthalpy above the lowest of these (kcal/mol)
CC(C)CS[C@@H]1CCCC[C@@H]1C(=O)N[C@@H]1CO[C@H](NO)[C@H]1[N+](=O)[O-],0.0
CO[C@@](C)(C[N+](=O)[O-])O[C@@]1(S/C=C\[C@H]2CCCN2)CCOCNC1,31.6

**C9H17F3NOP (±0.2 kcal/mol)**

isomer,enthalpy above the lowest of these (kcal/mol)
C[P@@](CC(F)(F)F)[C@H]1CCCO[C@@H]1CN,0.0
C[P@@](CC(F)(F)F)[C@@H]1CCCO[C@@H]1CN,4.0
C[P@@](CC(F)(F)F)[C@@H]1CCCO[C@H]1CN,2.4
C[P@@](CC(F)(F)F)[C@H]1CCCO[C@H]1CN,4.3

**C17H34OSi (±0.3 kcal/mol)**

isomer,enthalpy above the lowest of these (kcal/mol)
C[Si](C)(C)[C@@H]1CCCCC[C@H]1OCC1CCCCC1,0.0
C[Si](C)(C)[C@@H]1CCCCC[C@@H]1OCC1CCCCC1,0.6

**C13H12O3 (±0.3 kcal/mol)**

isomer,enthalpy above the lowest of these (kcal/mol)
O/C(=C\c1ccco1)COc1ccccc1,0.0
O/C(=C/c1ccco1)COc1ccccc1,3.1

**C6H13NO2S (±0.5 kcal/mol)**

isomer,enthalpy above the lowest of these (kcal/mol)
NCCC(=O)SCCCO,0.0
CSCCCCC[N+](=O)[O-],58.6
CS(=O)(=O)[C@@H]1CCCNC1,5.6
CN(C)C/C=C/S(C)(=O)=O,32.0
CCO[C@@]1(OC)CSCN1,13.8